**Conformers of C=CC[C@@H](O)CCC (calculated, gas phase, atoms numbered as in the SMILES, hydrogens last, ±0.1 kcal/mol)**

| conformer | shape | relative energy (kcal/mol) |
| --- | --- | --- |
| 1 | C1-C2-C3-C4 -106°; C2-C3-C4-O5 61°; C3-C4-O5-H15 -46°; C3-C4-C6-C7 178°; C4-C6-C7-C8 -179° | 0.00 |
| 2 | C1-C2-C3-C4 103°; C2-C3-C4-O5 -63°; C3-C4-O5-H15 48°; C3-C4-C6-C7 172°; C4-C6-C7-C8 178° | 1.05 |
| 3 | C1-C2-C3-C4 15°; C2-C3-C4-O5 64°; C3-C4-O5-H15 -47°; C3-C4-C6-C7 178°; C4-C6-C7-C8 -179° | 1.39 |
| 4 | C1-C2-C3-C4 101°; C2-C3-C4-O5 -63°; C3-C4-O5-H15 50°; C3-C4-C6-C7 176°; C4-C6-C7-C8 -66° | 1.50 |
| 5 | C1-C2-C3-C4 120°; C2-C3-C4-O5 173°; C3-C4-O5-H15 -58°; C3-C4-C6-C7 177°; C4-C6-C7-C8 -179° | 1.77 |